**Calculated conformers (isolated molecules, atoms numbered as in the SMILES, hydrogens last, ±0.4 kJ/mol)**

CC(=O)CBCBr:

conformer,shape,energy above the lowest (kJ/mol)
1,C1-C2-C4-B5 112°; C2-C4-B5-C6 22°; C4-B5-C6-Br7 -95°,0.00
2,C1-C2-C4-B5 -98°; C2-C4-B5-C6 148°; C4-B5-C6-Br7 -94°,7.10
3,C1-C2-C4-B5 98°; C2-C4-B5-C6 94°; C4-B5-C6-Br7 96°,7.88
4,C1-C2-C4-B5 -78°; C2-C4-B5-C6 -164°; C4-B5-C6-Br7 -6°,17.51

CC(=O)CBCC1CCC1:

conformer,shape,energy above the lowest (kJ/mol)
1,C1-C2-C4-B5 96°; C2-C4-B5-C6 9°; C4-B5-C6-C7 161°; B5-C6-C7-C8 -178°,0.00
2,C1-C2-C4-B5 -98°; C2-C4-B5-C6 -11°; C4-B5-C6-C7 -159°; B5-C6-C7-C8 70°,0.07
3,C1-C2-C4-B5 -80°; C2-C4-B5-C6 -146°; C4-B5-C6-C7 -164°; B5-C6-C7-C8 -61°,0.36
4,C1-C2-C4-B5 -96°; C2-C4-B5-C6 160°; C4-B5-C6-C7 149°; B5-C6-C7-C8 -73°,3.06
5,C1-C2-C4-B5 81°; C2-C4-B5-C6 140°; C4-B5-C6-C7 165°; B5-C6-C7-C8 167°,3.49

CC(=O)CBCCO:

conformer,shape,energy above the lowest (kJ/mol)
1,C1-C2-C4-B5 76°; C2-C4-B5-C6 160°; C4-B5-C6-C7 129°; B5-C6-C7-O8 -54°; C6-C7-O8-H19 177°,0.00
2,C1-C2-C4-B5 80°; C2-C4-B5-C6 149°; C4-B5-C6-C7 -4°; B5-C6-C7-O8 175°; C6-C7-O8-H19 60°,5.53
3,C1-C2-C4-B5 -83°; C2-C4-B5-C6 163°; C4-B5-C6-C7 133°; B5-C6-C7-O8 -56°; C6-C7-O8-H19 176°,8.75

CC(=O)CBCc1ccc(F)cc1:

conformer,shape,energy above the lowest (kJ/mol)
1,C1-C2-C4-B5 -75°; C2-C4-B5-C6 -120°; C4-B5-C6-C7 92°; B5-C6-C7-C8 -87°,0.00
2,C1-C2-C4-B5 60°; C2-C4-B5-C6 115°; C4-B5-C6-C7 -92°; B5-C6-C7-C8 -92°,0.49
3,C1-C2-C4-B5 88°; C2-C4-B5-C6 -138°; C4-B5-C6-C7 85°; B5-C6-C7-C8 -99°,0.50
4,C1-C2-C4-B5 77°; C2-C4-B5-C6 162°; C4-B5-C6-C7 91°; B5-C6-C7-C8 82°,3.87
5,C1-C2-C4-B5 93°; C2-C4-B5-C6 104°; C4-B5-C6-C7 89°; B5-C6-C7-C8 -94°,5.02

CC(=O)CBCc1ccc([N+](=O)[O-])cc1:

conformer,shape,energy above the lowest (kJ/mol)
1,C1-C2-C4-B5 101°; C2-C4-B5-C6 102°; C4-B5-C6-C7 17°; B5-C6-C7-C8 108°; C9-C10-N11-O12 180°,0.00
2,C1-C2-C4-B5 98°; C2-C4-B5-C6 102°; C4-B5-C6-C7 16°; B5-C6-C7-C8 112°; C9-C10-N11-O12 1°,0.06
3,C1-C2-C4-B5 84°; C2-C4-B5-C6 138°; C4-B5-C6-C7 162°; B5-C6-C7-C8 -113°; C9-C10-N11-O12 -1°,4.60
4,C1-C2-C4-B5 101°; C2-C4-B5-C6 93°; C4-B5-C6-C7 -161°; B5-C6-C7-C8 99°; C9-C10-N11-O12 0°,5.06
5,C1-C2-C4-B5 -89°; C2-C4-B5-C6 -123°; C4-B5-C6-C7 -87°; B5-C6-C7-C8 92°; C9-C10-N11-O12 179°,6.02

CC(=O)CBCl:

conformer,shape,energy above the lowest (kJ/mol)
1,C1-C2-C4-B5 -94°; C2-C4-B5-Cl6 86°,0.00
2,C1-C2-C4-B5 107°; C2-C4-B5-Cl6 -152°,0.07
3,C1-C2-C4-B5 92°; C2-C4-B5-Cl6 -167°,0.27
4,C1-C2-C4-B5 100°; C2-C4-B5-Cl6 -126°,0.61